**Addition of water to the C≡N bond with O by substituent (computed, gas phase, 298.15 K, ±0.02 eV)**

substituent: molecule, product, reaction enthalpy (eV)
- fluoromethyl: N#CC(C#N)CCF, N#CC(CCF)C(N)=O, -1.049
- 4-(trifluoromethyl)phenyl: N#CC(C#N)Cc1ccc(C(F)(F)F)cc1, N#CC(Cc1ccc(C(F)(F)F)cc1)C(N)=O, -1.112
- carboxymethyl: N#CC(C#N)CCC(=O)O, N#CC(CCC(=O)O)C(N)=O, -0.998
- acetoxy: CC(=O)OCC(C#N)C#N, CC(=O)OCC(C#N)C(N)=O, -1.054
- H: CC(C#N)C#N, CC(C#N)C(N)=O, -1.045
- allyl: C=CCCC(C#N)C#N, C=CCCC(C#N)C(N)=O, -0.998